# Bond lengths and angles, calculated (isolated molecules, atoms numbered as in the SMILES, hydrogens last)

## C/C(=C/C(=O)O)c1ccc(C)cc1

bond: length (Å)
- C1-C2: 1.501
- C2=C3: 1.344
- C3-C4: 1.473
- C4=O5: 1.205
- C4-O6: 1.357
- C2-C7: 1.481
- C7:C8: 1.394
- C8:C9: 1.391
- C9:C10: 1.392
- C10-C11: 1.502
- C10:C12: 1.396
- C12:C13: 1.386
- C13:C7: 1.396
- C1-H14: 1.090
- C1-H15: 1.087
- C1-H16: 1.090
- C3-H17: 1.081
- O6-H18: 0.965
- C8-H19: 1.082
- C9-H20: 1.082
- C11-H21: 1.091
- C11-H22: 1.089
- C11-H23: 1.088
- C12-H24: 1.082
- C13-H25: 1.081

angle: value (degrees)
- C1-C2-C3: 119.6
- C1-C2-C7: 115.3
- C3-C2-C7: 125.1
- C2-C3-C4: 126.1
- C3-C4-O5: 128.3
- C3-C4-O6: 109.9
- O5-C4-O6: 121.8
- C2-C7-C8: 120.4
- C2-C7-C13: 121.1
- C8-C7-C13: 118.5
- C7-C8-C9: 120.7
- C8-C9-C10: 121.0
- C9-C10-C11: 121.2
- C9-C10-C12: 118.1

## C/C(=C\C(=O)O)c1ccc(C)cc1

bond: length (Å)
- C1-C2: 1.501
- C2=C3: 1.347
- C3-C4: 1.470
- C4=O5: 1.208
- C4-O6: 1.355
- C2-C7: 1.481
- C7:C8: 1.398
- C8:C9: 1.388
- C9:C10: 1.394
- C10-C11: 1.502
- C10:C12: 1.394
- C12:C13: 1.388
- C13:C7: 1.398
- C1-H14: 1.083
- C1-H15: 1.092
- C1-H16: 1.089
- C3-H17: 1.080
- O6-H18: 0.965
- C8-H19: 1.081
- C9-H20: 1.083
- C11-H21: 1.091
- C11-H22: 1.088
- C11-H23: 1.089
- C12-H24: 1.082
- C13-H25: 1.081

angle: value (degrees)
- C1-C2-C3: 124.2
- C1-C2-C7: 116.7
- C3-C2-C7: 119.1
- C2-C3-C4: 125.9
- C3-C4-O5: 128.5
- C3-C4-O6: 110.1
- O5-C4-O6: 121.4
- C2-C7-C8: 120.4
- C2-C7-C13: 121.7
- C8-C7-C13: 117.9
- C7-C8-C9: 120.9
- C8-C9-C10: 121.1
- C9-C10-C11: 120.8
- C9-C10-C12: 117.9